Conformers (calculated, gas phase, atoms numbered as in the SMILES, hydrogens last, ±0.4 kJ/mol):

C=C(/C=C/C(=O)OC)c1cccs1:

{"conformer": "1", "shape": "C1-C2-C3-C4 -170°; C3-C4-C5-O6 2°; C4-C5-O7-C8 180°; C1-C2-C9-C10 46°", "relative_energy_kj_per_mol": 0.00}
{"conformer": "2", "shape": "C1-C2-C3-C4 40°; C3-C4-C5-O6 -1°; C4-C5-O7-C8 180°; C1-C2-C9-C10 -165°", "relative_energy_kj_per_mol": 2.89}
{"conformer": "3", "shape": "C1-C2-C3-C4 -170°; C3-C4-C5-O6 -178°; C4-C5-O7-C8 -179°; C1-C2-C9-C10 47°", "relative_energy_kj_per_mol": 3.29}
{"conformer": "4", "shape": "C1-C2-C3-C4 37°; C3-C4-C5-O6 0°; C4-C5-O7-C8 180°; C1-C2-C9-C10 27°", "relative_energy_kj_per_mol": 6.97}
{"conformer": "5", "shape": "C1-C2-C3-C4 38°; C3-C4-C5-O6 180°; C4-C5-O7-C8 -179°; C1-C2-C9-C10 26°", "relative_energy_kj_per_mol": 9.01}

COc1nncc([N+](=O)[O-])c1C(F)F:

{"conformer": "1", "shape": "C1-O2-C3-N4 0°; C6-C7-N8-O9 55°; C7-C11-C12-F13 -87°", "relative_energy_kj_per_mol": 0.00}
{"conformer": "2", "shape": "C1-O2-C3-N4 0°; C6-C7-N8-O9 129°; C7-C11-C12-F13 -38°", "relative_energy_kj_per_mol": 7.25}

C[Si](C)(C)[C@@H]1CSN[C@@H]1SCCOC(=O)c1nnccc1NCS:

{"conformer": "1", "shape": "C1-Si2-C5-C6 180°; N8-C9-S10-C11 59°; C9-S10-C11-C12 -87°; S10-C11-C12-O13 -61°; C11-C12-O13-C14 105°; hydrogen bond N22-H···O15 1.87 Å", "relative_energy_kj_per_mol": 0.00}
{"conformer": "2", "shape": "C1-Si2-C5-C6 47°; N8-C9-S10-C11 52°; C9-S10-C11-C12 -94°; S10-C11-C12-O13 -178°; C11-C12-O13-C14 -176°; hydrogen bond N22-H···O15 1.86 Å", "relative_energy_kj_per_mol": 11.17}
{"conformer": "3", "shape": "C1-Si2-C5-C6 -47°; N8-C9-S10-C11 59°; C9-S10-C11-C12 72°; S10-C11-C12-O13 175°; C11-C12-O13-C14 175°; hydrogen bond N22-H···O15 1.90 Å", "relative_energy_kj_per_mol": 21.18}
{"conformer": "4", "shape": "C1-Si2-C5-C6 41°; N8-C9-S10-C11 75°; C9-S10-C11-C12 82°; S10-C11-C12-O13 -179°; C11-C12-O13-C14 81°; hydrogen bond N22-H···O15 1.88 Å", "relative_energy_kj_per_mol": 21.24}
{"conformer": "5", "shape": "C1-Si2-C5-C6 163°; N8-C9-S10-C11 74°; C9-S10-C11-C12 81°; S10-C11-C12-O13 -174°; C11-C12-O13-C14 80°; hydrogen bond N22-H···O15 1.87 Å", "relative_energy_kj_per_mol": 21.25}

C=Cc1ccnc(Br)n1:

{"conformer": "1", "shape": "C1-C2-C3-C4 -180°", "relative_energy_kj_per_mol": 0.00}
{"conformer": "2", "shape": "C1-C2-C3-C4 1°", "relative_energy_kj_per_mol": 3.68}

CSCC(=O)/C=C(/O)N(C)C:

{"conformer": "1", "shape": "C1-S2-C3-C4 -70°; S2-C3-C4-O5 93°; C3-C4-C6-C7 169°; C6-C7-O8-H18 150°; C6-C7-N9-C10 137°", "relative_energy_kj_per_mol": 0.00}
{"conformer": "2", "shape": "C1-S2-C3-C4 -71°; S2-C3-C4-O5 92°; C3-C4-C6-C7 170°; C6-C7-O8-H18 150°; C6-C7-N9-C10 138°", "relative_energy_kj_per_mol": 0.02}
{"conformer": "3", "shape": "C1-S2-C3-C4 -62°; S2-C3-C4-O5 102°; C3-C4-C6-C7 -176°; C6-C7-O8-H18 -150°; C6-C7-N9-C10 22°", "relative_energy_kj_per_mol": 1.98}

CSCC(=O)/C=C(\O)N(C)C:

{"conformer": "1", "shape": "C1-S2-C3-C4 -66°; S2-C3-C4-O5 92°; C3-C4-C6-C7 177°; C6-C7-O8-H18 -1°; C6-C7-N9-C10 -171°; hydrogen bond O8-H···O5 1.50 Å", "relative_energy_kj_per_mol": 0.00}
{"conformer": "2", "shape": "C1-S2-C3-C4 68°; S2-C3-C4-O5 -91°; C3-C4-C6-C7 -177°; C6-C7-O8-H18 -1°; C6-C7-N9-C10 -5°; hydrogen bond O8-H···O5 1.49 Å", "relative_energy_kj_per_mol": 0.06}
{"conformer": "3", "shape": "C1-S2-C3-C4 59°; S2-C3-C4-O5 -107°; C3-C4-C6-C7 -179°; C6-C7-O8-H18 -1°; C6-C7-N9-C10 -171°; hydrogen bond O8-H···O5 1.51 Å", "relative_energy_kj_per_mol": 0.16}
{"conformer": "4", "shape": "C1-S2-C3-C4 -71°; S2-C3-C4-O5 -80°; C3-C4-C6-C7 -179°; C6-C7-O8-H18 -1°; C6-C7-N9-C10 -175°; hydrogen bond O8-H···O5 1.46 Å", "relative_energy_kj_per_mol": 5.89}